Bond dissociation enthalpy by substituent (calculated, isolated molecules, 298.15 K, machine-learned potential, ±2 kJ/mol)

substituent: molecule, product, bond dissociation enthalpy (kJ/mol)
cyano: CC(=O)NCC(O)(O)C#N, CC(=O)NCC([O])(O)C#N + [H], 466.3
methoxy: COC(O)(O)CNC(C)=O, COC([O])(O)CNC(C)=O + [H], 467.1
2-oxopropyl: CC(=O)CC(O)(O)CNC(C)=O, CC(=O)CC([O])(O)CNC(C)=O + [H], 447.0
H: CC(=O)NCC(O)O, CC(=O)NCC([O])O + [H], 448.0
4-chlorophenyl: CC(=O)NCC(O)(O)c1ccc(Cl)cc1, CC(=O)NCC([O])(O)c1ccc(Cl)cc1 + [H], 454.1
2-furyl: CC(=O)NCC(O)(O)c1ccco1, CC(=O)NCC([O])(O)c1ccco1 + [H], 456.3
hydroxymethyl: CC(=O)NCC(O)(O)CO, CC(=O)NCC([O])(O)CO + [H], 454.7

methylsulfonyl: CS(=O)(=O)CNCCO, CS(=O)(=O)C[NH] + [CH2]CO, 360.1
acetoxy: CC(=O)OCNCCO, CC(=O)OC[NH] + [CH2]CO, 366.2
carbamoyl: NC(=O)CNCCO, [NH]CC(N)=O + [CH2]CO, 352.4
acetyl: CC(=O)CNCCO, CC(=O)C[NH] + [CH2]CO, 357.4
ethynyl: C#CCNCCO, C#CC[NH] + [CH2]CO, 361.2
methoxy: COCNCCO, COC[NH] + [CH2]CO, 365.4
mercapto: OCCNCS, [CH2]CO + [NH]CS, 359.0
dimethylamino: CN(C)CNCCO, CN(C)C[NH] + [CH2]CO, 366.6

methoxy: COc1cccc(CCC(N)=O)c1, COc1cc[c]c(CCC(N)=O)c1 + [H], 474.4
chloro: NC(=O)CCc1cccc(Cl)c1, NC(=O)CCc1[c]ccc(Cl)c1 + [H], 473.6
methyl: Cc1cccc(CCC(N)=O)c1, Cc1cc[c]c(CCC(N)=O)c1 + [H], 471.0
ethyl: CCc1cccc(CCC(N)=O)c1, CCc1cc[c]c(CCC(N)=O)c1 + [H], 470.8
acetyl: CC(=O)c1cccc(CCC(N)=O)c1, CC(=O)c1cc[c]c(CCC(N)=O)c1 + [H], 470.1
acetoxy: CC(=O)Oc1cccc(CCC(N)=O)c1, CC(=O)Oc1cc[c]c(CCC(N)=O)c1 + [H], 475.0
carbamoyl: NC(=O)CCc1cccc(C(N)=O)c1, NC(=O)CCc1[c]ccc(C(N)=O)c1 + [H], 470.6
aminomethyl: NCc1cccc(CCC(N)=O)c1, NCc1cc[c]c(CCC(N)=O)c1 + [H], 470.7